Bond dissociation enthalpy by substituent (calculated, gas phase, 298.15 K, from a machine-learned potential, ±0.5 kcal/mol)

substituent,molecule,product,bond dissociation enthalpy (kcal/mol)
fluoro,Nc1cccc(F)n1,Nc1c[c]cc(F)n1 + [H],112.8
benzyl,Nc1cccc(Cc2ccccc2)n1,Nc1c[c]cc(Cc2ccccc2)n1 + [H],111.7
cyclopropyl,Nc1cccc(C2CC2)n1,Nc1c[c]cc(C2CC2)n1 + [H],110.2
bromo,Nc1cccc(Br)n1,Nc1c[c]cc(Br)n1 + [H],112.4
mercapto,Nc1cccc(S)n1,Nc1c[c]cc(S)n1 + [H],112.2
chloro,Nc1cccc(Cl)n1,Nc1c[c]cc(Cl)n1 + [H],112.5
dimethylamino,CN(C)c1cccc(N)n1,CN(C)c1c[c]cc(N)n1 + [H],111.8
methylsulfonyl,CS(=O)(=O)c1cccc(N)n1,CS(=O)(=O)c1c[c]cc(N)n1 + [H],112.5
hydroxy,Nc1cccc(O)n1,Nc1c[c]cc(O)n1 + [H],112.5
methoxy,COc1cccc(N)n1,COc1c[c]cc(N)n1 + [H],112.3
phenyl,Nc1cccc(-c2ccccc2)n1,Nc1c[c]cc(-c2ccccc2)n1 + [H],112.1
ethynyl,C#Cc1cccc(N)n1,C#Cc1c[c]cc(N)n1 + [H],112.4
amino,Nc1cccc(N)n1,Nc1c[c]cc(N)n1 + [H],112.1
cyano,N#Cc1cccc(N)n1,N#Cc1c[c]cc(N)n1 + [H],112.9
aminomethyl,NCc1cccc(N)n1,NCc1c[c]cc(N)n1 + [H],111.8
isopropyl,CC(C)c1cccc(N)n1,CC(C)c1c[c]cc(N)n1 + [H],111.8
tert-butyl,CC(C)(C)c1cccc(N)n1,CC(C)(C)c1c[c]cc(N)n1 + [H],111.7
methylthio,CSc1cccc(N)n1,CSc1c[c]cc(N)n1 + [H],112.1
carbamoyl,NC(=O)c1cccc(N)n1,NC(=O)c1c[c]cc(N)n1 + [H],112.3
acetyl,CC(=O)c1cccc(N)n1,CC(=O)c1c[c]cc(N)n1 + [H],112.1

substituent,molecule,product,bond dissociation enthalpy (kcal/mol)
chloro,ClN1CCN(Cc2ccccc2)CC1,ClN1C[CH]N(Cc2ccccc2)CC1 + [H],93.6
fluoro,FN1CCN(Cc2ccccc2)CC1,FN1C[CH]N(Cc2ccccc2)CC1 + [H],93.7
H,c1ccc(CN2CCNCC2)cc1,[CH]1CNCCN1Cc1ccccc1 + [H],92.8
methylsulfonyl,CS(=O)(=O)N1CCN(Cc2ccccc2)CC1,CS(=O)(=O)N1C[CH]N(Cc2ccccc2)CC1 + [H],93.8
acetamido,CC(=O)NN1CCN(Cc2ccccc2)CC1,CC(=O)NN1C[CH]N(Cc2ccccc2)CC1 + [H],93.2
methyl,CN1CCN(Cc2ccccc2)CC1,CN1C[CH]N(Cc2ccccc2)CC1 + [H],93.8
dimethylamino,CN(C)N1CCN(Cc2ccccc2)CC1,CN(C)N1C[CH]N(Cc2ccccc2)CC1 + [H],93.5
methoxy,CON1CCN(Cc2ccccc2)CC1,CON1C[CH]N(Cc2ccccc2)CC1 + [H],93.6
aminomethyl,NCN1CCN(Cc2ccccc2)CC1,NCN1C[CH]N(Cc2ccccc2)CC1 + [H],93.8
carboxy,O=C(O)N1CCN(Cc2ccccc2)CC1,O=C(O)N1C[CH]N(Cc2ccccc2)CC1 + [H],93.4
acetyl,CC(=O)N1CCN(Cc2ccccc2)CC1,CC(=O)N1C[CH]N(Cc2ccccc2)CC1 + [H],93.4
hydroxy,ON1CCN(Cc2ccccc2)CC1,ON1C[CH]N(Cc2ccccc2)CC1 + [H],94.6
cyano,N#CN1CCN(Cc2ccccc2)CC1,N#CN1C[CH]N(Cc2ccccc2)CC1 + [H],93.4
bromo,BrN1CCN(Cc2ccccc2)CC1,BrN1C[CH]N(Cc2ccccc2)CC1 + [H],93.1
amino,NN1CCN(Cc2ccccc2)CC1,NN1C[CH]N(Cc2ccccc2)CC1 + [H],93.4
ethyl,CCN1CCN(Cc2ccccc2)CC1,CCN1C[CH]N(Cc2ccccc2)CC1 + [H],93.4
carbamoyl,NC(=O)N1CCN(Cc2ccccc2)CC1,NC(=O)N1C[CH]N(Cc2ccccc2)CC1 + [H],93.4
vinyl,C=CN1CCN(Cc2ccccc2)CC1,C=CN1C[CH]N(Cc2ccccc2)CC1 + [H],93.8
methoxycarbonyl,COC(=O)N1CCN(Cc2ccccc2)CC1,COC(=O)N1C[CH]N(Cc2ccccc2)CC1 + [H],93.3
isopropyl,CC(C)N1CCN(Cc2ccccc2)CC1,CC(C)N1C[CH]N(Cc2ccccc2)CC1 + [H],88.3

substituent,molecule,product,bond dissociation enthalpy (kcal/mol)
fluoromethyl,O=CCC(CF)CCCO,O=[C]CC(CF)CCCO + [H],90.7
methoxymethyl,COCC(CC=O)CCCO,COCC(C[C]=O)CCCO + [H],88.5
H,O=CCCCCCO,O=[C]CCCCCO + [H],89.2
cyanomethyl,N#CCC(CC=O)CCCO,N#CCC(C[C]=O)CCCO + [H],89.9
methoxy,COC(CC=O)CCCO,COC(C[C]=O)CCCO + [H],88.4
trimethylsilyl,C[Si](C)(C)C(CC=O)CCCO,C[Si](C)(C)C(C[C]=O)CCCO + [H],89.7